Computed heats of reaction (isolated molecules, 298.15 K, ±0.6 to 1.3 kcal/mol)

| reaction | ΔH (kcal/mol) |
| --- | --- |
| CC(=O)NC1(OCc2cc([N+](=O)[O-])cc3cccnc23)CCCCNC1 + O (water) ⇌ CC(=O)NC1(OCc2cccc3cccnc23)CCCCNC1 + O[N+](=O)[O-] (nitric acid) | 29.1 |
| CC(=O)NC1(OCc2cccc3c(Cl)ccnc23)CCCCNC1 + Cl (hydrogen chloride) ⇌ CC(=O)NC1(OCc2cccc3cccnc23)CCCCNC1 + ClCl (chlorine) | 26.0 |
| COC1(NC(C)=O)CCCCNC1 + Cc1cccc2cccnc12 ⇌ CC(=O)NC1(OCc2cccc3cccnc23)CCCCNC1 + C (methane) | -8.8 |
| CC(=O)NC1(OCc2cccc3cccnc23)CNCCCC1Cl + Cl (hydrogen chloride) ⇌ CC(=O)NC1(OCc2cccc3cccnc23)CCCCNC1 + ClCl (chlorine) | 28.0 |
| CCN1CCC(O)C1(OC)C(C)c1ncc(C(=O)O)nn1 + FCF ⇌ COC1(C(C)c2ncc(C(=O)O)nn2)C(O)CCN1CC(F)F + C (methane) | -8.0 |
| COC1(C(C)c2nnc(C(=O)O)c(Cl)n2)C(O)CCN1CC(F)F + Cl (hydrogen chloride) ⇌ COC1(C(C)c2ncc(C(=O)O)nn2)C(O)CCN1CC(F)F + ClCl (chlorine) | 26.6 |
| COC(=O)c1cnc(C(C)C2(OC)C(O)CCN2CC(F)F)nn1 + O (water) ⇌ COC1(C(C)c2ncc(C(=O)O)nn2)C(O)CCN1CC(F)F + CO (methanol) | 1.6 |
| CCc1ncc(C(=O)O)nn1 + COC1(C)C(O)CCN1CC(F)F ⇌ COC1(C(C)c2ncc(C(=O)O)nn2)C(O)CCN1CC(F)F + C (methane) | -1.1 |
| CC (ethane) + CCNc1nnsn1 ⇌ CC(C)Nc1nnsn1 + C (methane) | -5.8 |
| CC(C)(Cl)Nc1nnsn1 + Cl (hydrogen chloride) ⇌ CC(C)Nc1nnsn1 + ClCl (chlorine) | 31.6 |
| CC(CCl)Nc1nnsn1 + Cl (hydrogen chloride) ⇌ CC(C)Nc1nnsn1 + ClCl (chlorine) | 28.6 |
| CP(C)C1=CCCCC2CCCCC2C1 + Cl (hydrogen chloride) ⇌ CP(C)C1(Cl)CCCCC2CCCCC2C1 | -13.8 |
| CP(C)C1(Cl)CC(Cl)CCC2CCCCC2C1 + Cl (hydrogen chloride) ⇌ CP(C)C1(Cl)CCCCC2CCCCC2C1 + ClCl (chlorine) | 27.6 |
| CP(C)C1(Cl)CCCCC2CC(Cl)CCC2C1 + Cl (hydrogen chloride) ⇌ CP(C)C1(Cl)CCCCC2CCCCC2C1 + ClCl (chlorine) | 32.5 |
| CP(C)C1(O)CCCCC2CCCCC2C1 + Cl (hydrogen chloride) ⇌ CP(C)C1(Cl)CCCCC2CCCCC2C1 + O (water) | -6.7 |
| Fc1cc2ccc(CCCl)cc2o1 + Cl (hydrogen chloride) ⇌ CCc1ccc2cc(F)oc2c1 + ClCl (chlorine) | 28.8 |
| CC(Cl)c1ccc2cc(F)oc2c1 + Cl (hydrogen chloride) ⇌ CCc1ccc2cc(F)oc2c1 + ClCl (chlorine) | 30.1 |
| CC (ethane) + Cc1ccc2cc(F)oc2c1 ⇌ CCc1ccc2cc(F)oc2c1 + C (methane) | -2.7 |
| CCc1ccc2cc(F)oc2c1Cl + Cl (hydrogen chloride) ⇌ CCc1ccc2cc(F)oc2c1 + ClCl (chlorine) | 27.8 |
| CC(CCl)c1ccc2nc(Cl)[nH]c2c1 + Cl (hydrogen chloride) ⇌ CC(C)c1ccc2nc(Cl)[nH]c2c1 + ClCl (chlorine) | 28.8 |
| CC(C)c1cc(Cl)c2nc(Cl)[nH]c2c1 + Cl (hydrogen chloride) ⇌ CC(C)c1ccc2nc(Cl)[nH]c2c1 + ClCl (chlorine) | 28.2 |
| CC(C)c1cc2[nH]c(Cl)nc2cc1Cl + Cl (hydrogen chloride) ⇌ CC(C)c1ccc2nc(Cl)[nH]c2c1 + ClCl (chlorine) | 27.8 |
| CC(C)c1cc2[nH]c(Cl)nc2cc1[N+](=O)[O-] + O (water) ⇌ CC(C)c1ccc2nc(Cl)[nH]c2c1 + O[N+](=O)[O-] (nitric acid) | 27.0 |